## Reaction enthalpies from bond strengths (calculated, gas phase, 298.15 K, bond dissociation enthalpies in kcal/mol, machine-learned potential, ±0.5 kcal/mol)

Nc1csc([N+](=O)[O-])n1 + Br (hydrogen bromide) → Nc1csc(Br)n1 + O=[NH+][O-]; broken C-N in Nc1csc([N+](=O)[O-])n1 66.6, Br-H in Br (hydrogen bromide) 87.2; formed C-Br in Nc1csc(Br)n1 78.9, N-H in O=[NH+][O-] 70.4; ΔH 153.8 - 149.3 = 4.5 kcal/mol

C#COCc1nnsn1 + CCl (chloromethane) → C (methane) + C#COC(Cl)c1nnsn1; broken H-C in C#COCc1nnsn1 88.4, C-Cl in CCl (chloromethane) 83.6; formed H-C in C (methane) 104.7, C-Cl in C#COC(Cl)c1nnsn1 69.6; ΔH 172.0 - 174.3 = -2.3 kcal/mol

C#CC(C)CCC + BrBr (bromine) → C#CBr (bromoacetylene) + CCCC(C)Br; broken C-C in C#CC(C)CCC 123.9, Br-Br in BrBr (bromine) 46.0; formed C-Br in C#CBr (bromoacetylene) 95.3, C-Br in CCCC(C)Br 71.7; ΔH 169.9 - 167.0 = 2.9 kcal/mol